Calculated isomers of C8H10O2 (gas phase, 298.15 K, machine-learned potential, ±0.2 kcal/mol):

isomer,ΔH relative to the lowest isomer listed (kcal/mol)
CC#C[C@@H]1C[C@@H]1CC(=O)O,0.0
CC#C[C@@H]1C[C@H]1CC(=O)O,0.8